**Effects of one substituent (computed, gas phase, 298.15 K, from a machine-learned potential, ±0.6 kcal/mol)**

**Bond dissociation enthalpy**

substituent	molecule	product	bond dissociation enthalpy (kcal/mol)
cyano	CCC(N)C(=O)OCC#N	CCC(N)C(=O)O[CH]C#N + [H]	90.7
formyl	CCC(N)C(=O)OCC=O	CCC(N)C(=O)O[CH]C=O + [H]	90.8
acetyl	CCC(N)C(=O)OCC(C)=O	CCC(N)C(=O)O[CH]C(C)=O + [H]	92.5
carboxy	CCC(N)C(=O)OCC(=O)O	CCC(N)C(=O)O[CH]C(=O)O + [H]	92.6
carbamoyl	CCC(N)C(=O)OCC(N)=O	CCC(N)C(=O)O[CH]C(N)=O + [H]	92.8
ethyl	CCCOC(=O)C(N)CC	CC[CH]OC(=O)C(N)CC + [H]	98.1
tert-butyl	CCC(N)C(=O)OCC(C)(C)C	CCC(N)C(=O)O[CH]C(C)(C)C + [H]	98.9
acetamido	CCC(N)C(=O)OCNC(C)=O	CCC(N)C(=O)O[CH]NC(C)=O + [H]	99.1
hydroxy	CCC(N)C(=O)OCO	CCC(N)C(=O)O[CH]O + [H]	99.3
nitro	CCC(N)C(=O)OC[N+](=O)[O-]	CCC(N)C(=O)O[CH][N+](=O)[O-] + [H]	99.5
methylsulfonyl	CCC(N)C(=O)OCS(C)(=O)=O	CCC(N)C(=O)O[CH]S(C)(=O)=O + [H]	99.8
acetoxy	CCC(N)C(=O)OCOC(C)=O	CCC(N)C(=O)O[CH]OC(C)=O + [H]	102.0

**Oxime formation with NO**

substituent	molecule	product	reaction enthalpy (kcal/mol)
methylsulfonyl	CS(=O)(=O)CC(=O)CC#N	CS(=O)(=O)CC(CC#N)=NO + O	-13.2
cyano	N#CCC(=O)CC#N	N#CCC(CC#N)=NO + O	-12.5
methoxycarbonyl	COC(=O)CC(=O)CC#N	COC(=O)CC(CC#N)=NO + O	-12.5
fluoro	N#CCC(=O)CF	N#CCC(CF)=NO + O	-12.5
acetamido	CC(=O)NCC(=O)CC#N	CC(=O)NCC(CC#N)=NO + O	-12.2
nitrooxy	N#CCC(=O)CO[N+](=O)[O-]	N#CCC(CO[N+](=O)[O-])=NO + O	-11.9
phenyl	N#CCC(=O)Cc1ccccc1	N#CCC(Cc1ccccc1)=NO + O	-11.7
tert-butyl	CC(C)(C)CC(=O)CC#N	CC(C)(C)CC(CC#N)=NO + O	-11.6
benzyl	N#CCC(=O)CCc1ccccc1	N#CCC(CCc1ccccc1)=NO + O	-11.5
ethyl	CCCC(=O)CC#N	CCCC(CC#N)=NO + O	-11.3
amino	N#CCC(=O)CN	N#CCC(CN)=NO + O	-11.1
hydroxymethyl	N#CCC(=O)CCO	N#CCC(CCO)=NO + O	-10.6